Computed electron affinities of radicals (gas phase, 298.15 K, ±2 kJ/mol):

radical: anion, electron affinity (kJ/mol)
[O]CCNc1cccc(Cl)c1: [O-]CCNc1cccc(Cl)c1, 254
OCC[N]c1cccc(Cl)c1: OCC[N-]c1cccc(Cl)c1, 221
[C]#CC1CCCC(N(C)C)C1: [C-]#CC1CCCC(N(C)C)C1, 286
[CH2]S(=O)(=O)c1ccon1: [CH2-]S(=O)(=O)c1ccon1, 257